Molecules in contact, computed (gas phase, best geometry found, against the relaxed molecules far apart, machine-learned potential, ±0.004 eV)

pair	binding energy (eV)	closest contact
C=C[C@@H]1C[C@@H]1[SiH3] with C	0.018	H···H 2.77 Å
CC(=O)/C=C/P with C=C	0.105	O···H 2.47 Å
CN with Cc1ccccc1	0.167	H···H 2.63 Å
CCl with Cc1ccccc1	0.168	H···C 2.77 Å
C[S@@](=O)CF with Fc1ccccc1	0.202	H···C 2.79 Å
ClCCCCl with C1CCOC1	0.210	H···O 2.53 Å
C=CCOC#N with Nc1ccccc1	0.241	H···C 2.70 Å
O=C(F)CBr with CC=O	0.285	O···H 2.48 Å